Calculated positions (Å) and forces (kcal/mol/Å, ±0.2), one bond to hydrogen stretched or pressed. Atoms in the order of the SMILES, hydrogens last

molecule                   bond    relaxed length (Å)  length (Å)  force on H, away from its neighbour (kcal/mol/Å)  energy above the relaxed shape (kcal/mol)
C=C/C=C(\CC#N)C(=O)C(C)=O  C5–H17  1.090               1.308       -90.2                                             12.1
CN(C)CC(=O)SC[SiH3]        C3–H14  1.088               0.958       148.0                                             8.5
C=C/C=C(/C(N)=O)C1CC1      C2–H13  1.082               0.952       152.6                                             8.7

# C=C/C=C(\CC#N)C(=O)C(C)=O

atom x y z Fx Fy Fz
C1 0.155 1.802 -2.947 -0.9 0.2 0.7
C2 0.731 0.984 -2.055 0.3 -0.1 -0.4
C3 0.114 0.703 -0.777 -0.2 -0.3 -0.3
C4 0.643 -0.093 0.178 3.7 2.1 -2.3
C5 1.980 -0.783 0.028 53.2 50.6 -20.9
C6 1.948 -1.842 -0.982 2.9 5.2 0.1
N7 1.910 -2.660 -1.799 -0.3 -0.2 0.3
C8 -0.078 -0.389 1.429 1.0 -0.6 0.2
O9 0.357 -1.173 2.254 0.1 0.0 0.1
C10 -1.412 0.296 1.761 -0.4 0.8 -0.3
C11 -2.434 -0.582 2.416 0.3 0.5 0.4
O12 -1.564 1.480 1.559 0.1 -0.6 0.2
H13 0.613 2.005 -3.902 0.2 0.1 -0.2
H14 -0.792 2.281 -2.732 0.5 -0.2 -0.2
H15 1.673 0.509 -2.297 -0.3 0.1 0.1
H16 -0.838 1.181 -0.588 0.0 -0.2 0.1
H17 2.908 0.075 -0.307 -63.3 -59.9 23.3
H18 2.256 -1.228 0.982 3.3 2.8 -0.7
H19 -3.319 0.001 2.645 0.0 0.0 0.0
H20 -2.685 -1.410 1.754 0.0 -0.4 -0.4
H21 -2.010 -1.016 3.320 -0.1 0.0 -0.1

# CN(C)CC(=O)SC[SiH3]

atom x y z Fx Fy Fz
C1 -1.992 1.489 -0.750 -0.5 -0.3 0.5
N2 -1.725 0.479 0.261 2.3 0.1 1.2
C3 -2.861 0.335 1.156 113.7 34.2 75.8
C4 -0.517 0.786 0.988 0.9 -0.2 -0.3
C5 0.735 0.435 0.207 0.3 0.8 0.3
O6 1.796 0.980 0.390 -0.2 -0.4 0.0
S7 0.498 -0.884 -0.953 -0.4 0.0 0.0
C8 2.222 -1.047 -1.479 0.0 0.3 -0.8
Si9 3.207 -2.068 -0.252 0.7 0.3 0.3
H10 -2.868 1.201 -1.327 0.2 0.1 -0.1
H11 -2.174 2.477 -0.302 -0.1 0.1 0.0
H12 -1.146 1.566 -1.430 0.0 0.0 -0.2
H13 -3.079 1.261 1.707 1.8 0.7 1.8
H14 -3.637 0.099 0.646 -119.6 -36.4 -79.3
H15 -2.664 -0.460 1.873 1.5 1.2 0.9
H16 -0.479 0.176 1.895 -0.2 0.4 -0.4
H17 -0.434 1.839 1.290 -0.1 -0.1 -0.1
H18 2.639 -0.047 -1.598 -0.2 -0.4 0.1
H19 2.192 -1.531 -2.455 0.2 0.2 0.4
H20 4.648 -2.002 -0.574 -0.2 -0.1 0.0
H21 2.981 -1.578 1.119 0.0 0.0 -0.2
H22 2.762 -3.472 -0.343 -0.2 -0.2 0.0

# C=C/C=C(/C(N)=O)C1CC1

atom x y z Fx Fy Fz
C1 2.734 2.188 0.238 -1.4 2.3 1.8
C2 1.852 1.232 -0.085 -44.3 114.9 78.7
C3 0.457 1.314 0.297 -0.4 3.1 1.8
C4 -0.505 0.413 0.022 0.3 -0.3 -0.7
C5 -1.899 0.792 0.433 0.0 0.4 0.6
N6 -2.882 -0.045 0.003 -0.3 -0.9 -0.3
O7 -2.149 1.800 1.071 -0.2 -0.1 -0.1
C8 -0.273 -0.871 -0.699 -0.3 0.6 0.2
C9 0.836 -1.798 -0.286 0.5 0.1 -0.5
C10 -0.586 -2.185 -0.016 0.3 -0.2 0.2
H11 3.769 2.126 -0.064 -0.1 -0.3 -0.1
H12 2.430 3.054 0.810 0.6 0.2 0.0
H13 2.139 0.483 -0.598 45.7 -120.4 -81.8
H14 0.143 2.203 0.834 -0.6 -0.3 -0.1
H15 -3.813 0.139 0.329 0.2 0.1 -0.1
H16 -2.660 -0.952 -0.361 -0.1 0.6 0.2
H17 -0.489 -0.848 -1.761 0.0 0.0 0.1
H18 1.432 -1.504 0.565 0.1 0.1 0.1
H19 1.370 -2.324 -1.062 -0.1 0.1 0.2
H20 -0.921 -2.140 1.010 0.0 0.1 -0.1
H21 -1.020 -2.977 -0.608 0.0 0.0 0.0